Reaction enthalpies from bond strengths, calculated (gas phase, 298.15 K, bond dissociation enthalpies in kJ/mol, ±2 kJ/mol)

COCNC(=S)Nc1ccc(C(F)(F)F)cc1 + CCl → C + FC(F)(F)c1ccc(NC(=S)NCOCCl)cc1: ΔH -28 kJ/mol
  broken: H-C in COCNC(=S)Nc1ccc(C(F)(F)F)cc1 407, C-Cl in CCl 350
  formed: H-C in C 438, C-Cl in FC(F)(F)c1ccc(NC(=S)NCOCCl)cc1 347

CC(C)(C)C(Cl)CCO + C → CCCC(Cl)C(C)(C)C + O: ΔH -35 kJ/mol
  broken: C-O in CC(C)(C)C(Cl)CCO 398, C-H in C 438
  formed: C-C in CCCC(Cl)C(C)(C)C 375, O-H in O 496